**Computed conformers of O=C(N[C@H]1CC[C@H]2CCNC[C@@H]2C1)[C@H]1CC[C@@H](NCO)C1 (gas phase, atoms numbered as in the SMILES, hydrogens last, ±0.1 kcal/mol)**

conformer: shape | energy above the lowest (kcal/mol)
1: O1-C2-N3-C4 -161°; C2-N3-C4-C5 81°; O1-C2-C14-C15 -116°; C16-C17-N18-C19 175°; C17-N18-C19-O20 57°; N3 on C4 axial; C8 on C7 equatorial; C11 on C12 equatorial; C6 on C7 equatorial; C13 on C12 equatorial | 0.00
2: O1-C2-N3-C4 -7°; C2-N3-C4-C5 161°; O1-C2-C14-C15 -41°; C16-C17-N18-C19 -69°; C17-N18-C19-O20 -79°; hydrogen bond N18-H···O1 2.13 Å | 0.61
3: O1-C2-N3-C4 8°; C2-N3-C4-C5 157°; O1-C2-C14-C15 47°; C16-C17-N18-C19 -174°; C17-N18-C19-O20 175°; N3 on C4 axial; C8 on C7 equatorial; C11 on C12 equatorial; C6 on C7 equatorial; C13 on C12 equatorial | 1.00
4: O1-C2-N3-C4 1°; C2-N3-C4-C5 81°; O1-C2-C14-C15 -34°; C16-C17-N18-C19 -64°; C17-N18-C19-O20 -61° | 1.91
5: O1-C2-N3-C4 3°; C2-N3-C4-C5 79°; O1-C2-C14-C15 -72°; C16-C17-N18-C19 -62°; C17-N18-C19-O20 -167° | 2.50